## Computed bond dissociation enthalpies of CNCC1CC1 (isolated molecules, 298.15 K, ±1.8 kJ/mol)

bond: radicals formed; bond dissociation enthalpy (kJ/mol)
C-N: [CH3] + [NH]CC1CC1; 341.0
C-N: C[NH] + [CH2]C1CC1; 335.1
C-C: [CH2]NC + [CH]1CC1; 381.3
C-H: [CH2]NCC1CC1 + [H]; 386.2
N-H: C[N]CC1CC1 + [H]; 394.3
C-H: CN[CH]C1CC1 + [H]; 380.8
C-H: CNC[C]1CC1 + [H]; 447.8
C-H: CNCC1[CH]C1 + [H]; 455.5